Vibrations, calculated (isolated molecules, harmonic)

C=C[C@@H](O/C=C/C(=O)OC)C(=O)OC, C9H12O5

Frequencies (harmonic, cm-1): 35, 45, 49, 72, 99, 106, 142, 154, 156, 188, 193, 212, 230, 287, 308, 328, 368, 422, 457, 572, 587, 624, 703, 751, 770, 802, 848, 883, 957, 964, 984, 1003, 1011, 1021, 1062, 1068, 1150, 1185, 1186, 1192, 1221, 1224, 1268, 1302, 1321, 1330, 1352, 1368, 1373, 1450, 1479, 1480, 1496, 1497, 1506, 1509, 1680, 1700, 1775, 1794, 3046, 3065, 3069, 3146, 3153, 3165, 3179, 3184, 3188, 3218, 3223, 3262
Zero-point energy: 128.9 kcal/mol
Entropy at 298.15 K (vibrations below 60 cm^-1 counted as 60): 525.1 J/(mol K)
Rotational constants (GHz): 1.090, 0.362, 0.312

C=C[C@@H](O/C=C\C(=O)OC)C(=O)OC, C9H12O5

Frequencies (harmonic, cm-1): 23, 40, 50, 71, 80, 92, 143, 153, 159, 177, 178, 200, 247, 296, 335, 357, 377, 389, 458, 576, 607, 622, 654, 743, 778, 813, 814, 922, 929, 956, 975, 1005, 1019, 1027, 1047, 1052, 1134, 1186, 1186, 1199, 1213, 1220, 1227, 1252, 1308, 1314, 1323, 1378, 1452, 1458, 1479, 1486, 1495, 1498, 1508, 1509, 1691, 1704, 1777, 1816, 3007, 3062, 3069, 3142, 3154, 3156, 3164, 3175, 3186, 3196, 3236, 3256
Zero-point energy: 128.6 kcal/mol
Entropy at 298.15 K (vibrations below 60 cm^-1 counted as 60): 528.2 J/(mol K)
Rotational constants (GHz): 1.513, 0.306, 0.270

CC(=O)[C@@H](C(N)=O)[C@@H](F)[P@@](C)c1cc(F)nnn1, C9H11F2N4O2P

Frequencies (harmonic, cm-1): 32, 41, 52, 65, 78, 86, 106, 152, 165, 170, 172, 190, 209, 217, 230, 254, 309, 331, 368, 387, 412, 431, 463, 472, 496, 539, 563, 584, 630, 631, 643, 724, 735, 749, 776, 799, 887, 909, 917, 926, 944, 958, 990, 1012, 1017, 1021, 1054, 1102, 1125, 1135, 1195, 1221, 1229, 1304, 1328, 1335, 1342, 1366, 1384, 1395, 1402, 1462, 1468, 1471, 1482, 1547, 1602, 1621, 1757, 1767, 3043, 3049, 3050, 3106, 3114, 3138, 3166, 3171, 3182, 3552, 3703
Zero-point energy: 130.4 kcal/mol
Entropy at 298.15 K (vibrations below 60 cm^-1 counted as 60): 582.2 J/(mol K)
Rotational constants (GHz): 0.547, 0.272, 0.244

CC(=O)[C@@H](C(N)=O)[C@H](F)[P@@](C)c1cc(F)nnn1, C9H11F2N4O2P

Frequencies (harmonic, cm-1): 21, 32, 44, 56, 72, 89, 114, 125, 142, 153, 172, 182, 206, 215, 247, 262, 300, 320, 343, 372, 426, 435, 454, 465, 488, 546, 563, 576, 623, 639, 708, 711, 747, 760, 792, 804, 859, 893, 909, 914, 922, 948, 969, 1017, 1020, 1026, 1036, 1096, 1113, 1141, 1194, 1220, 1249, 1270, 1317, 1324, 1337, 1360, 1401, 1405, 1415, 1470, 1470, 1480, 1484, 1554, 1603, 1616, 1742, 1773, 3039, 3044, 3067, 3079, 3114, 3132, 3139, 3169, 3233, 3545, 3708
Zero-point energy: 130.1 kcal/mol
Entropy at 298.15 K (vibrations below 60 cm^-1 counted as 60): 586.8 J/(mol K)
Rotational constants (GHz): 0.578, 0.258, 0.247

CC(=O)[C@@H](C(N)=O)[C@H](F)[P@](C)c1cc(F)nnn1, C9H11F2N4O2P

Frequencies (harmonic, cm-1): 25, 39, 50, 53, 81, 85, 107, 112, 136, 162, 183, 195, 215, 215, 226, 240, 303, 331, 372, 396, 419, 448, 462, 475, 483, 507, 565, 586, 603, 636, 650, 703, 720, 751, 790, 810, 832, 893, 900, 910, 933, 936, 985, 1022, 1038, 1041, 1067, 1116, 1122, 1134, 1198, 1222, 1240, 1281, 1315, 1325, 1330, 1369, 1397, 1401, 1404, 1475, 1477, 1479, 1485, 1554, 1602, 1635, 1770, 1773, 3040, 3048, 3066, 3097, 3124, 3131, 3138, 3167, 3228, 3566, 3703
Zero-point energy: 130.2 kcal/mol
Entropy at 298.15 K (vibrations below 60 cm^-1 counted as 60): 587.2 J/(mol K)
Rotational constants (GHz): 0.692, 0.245, 0.209

Cc1c2cc(CO[C@@H]3CCC[C@@H]3C)ccc2cc2ccnnc12, C20H22N2O

Frequencies (harmonic, cm-1): 13, 24, 41, 59, 70, 103, 106, 137, 142, 152, 180, 217, 237, 242, 260, 294, 308, 320, 333, 372, 391, 424, 434, 459, 483, 525, 528, 543, 548, 575, 613, 624, 637, 643, 701, 709, 766, 782, 793, 802, 812, 834, 843, 851, 880, 893, 904, 910, 920, 922, 951, 969, 983, 986, 992, 1010, 1018, 1044, 1048, 1056, 1066, 1082, 1090, 1119, 1134, 1148, 1159, 1185, 1188, 1204, 1207, 1229, 1234, 1256, 1264, 1286, 1299, 1307, 1310, 1320, 1336, 1341, 1347, 1358, 1384, 1398, 1403, 1408, 1412, 1420, 1425, 1435, 1474, 1485, 1489, 1493, 1496, 1502, 1508, 1511, 1518, 1520, 1541, 1591, 1621, 1642, 1679, 3004, 3019, 3028, 3036, 3043, 3054, 3056, 3066, 3072, 3094, 3102, 3104, 3107, 3120, 3123, 3166, 3170, 3173, 3185, 3187, 3213, 3215
Zero-point energy: 238.1 kcal/mol
Entropy at 298.15 K (vibrations below 60 cm^-1 counted as 60): 605.8 J/(mol K)
Rotational constants (GHz): 0.612, 0.127, 0.109